Vibrations, computed (isolated molecules, harmonic)

**COC/C=C\N(C)CCOC, C8H17NO2**

Frequencies (harmonic, cm-1): 22, 59, 69, 90, 100, 131, 138, 181, 195, 209, 234, 235, 303, 366, 400, 410, 428, 548, 599, 683, 722, 801, 872, 915, 957, 966, 994, 1049, 1080, 1103, 1123, 1135, 1154, 1171, 1184, 1187, 1209, 1215, 1252, 1267, 1284, 1323, 1348, 1386, 1404, 1421, 1431, 1454, 1472, 1480, 1483, 1496, 1500, 1502, 1507, 1511, 1513, 1521, 1522, 1530, 1688, 2977, 2987, 2994, 2995, 3009, 3012, 3029, 3050, 3058, 3100, 3103, 3120, 3135, 3138, 3148, 3154, 3186
Zero-point energy: 6.802 eV
Entropy at 298.15 K (vibrations below 60 cm^-1 counted as 60): 489.3 J/(mol K)
Rotational constants (GHz): 1.618, 0.572, 0.473

**Cc1ccc(Cl)c(NC(=O)c2nc(S(=O)(=O)c3nnno3)co2)c1, C12H8ClN5O5S**

Frequencies (harmonic, cm-1): 12, 18, 20, 31, 42, 50, 58, 81, 110, 114, 135, 153, 172, 211, 215, 254, 277, 309, 317, 325, 333, 349, 364, 390, 429, 450, 460, 541, 582, 585, 601, 606, 631, 646, 650, 669, 676, 694, 722, 737, 756, 793, 824, 852, 887, 915, 945, 963, 967, 975, 992, 1026, 1035, 1052, 1064, 1072, 1150, 1164, 1172, 1184, 1218, 1243, 1274, 1302, 1313, 1325, 1327, 1374, 1419, 1434, 1444, 1455, 1498, 1502, 1504, 1526, 1571, 1574, 1598, 1641, 1650, 1770, 3043, 3112, 3134, 3188, 3213, 3238, 3308, 3547
Zero-point energy: 5.676 eV
Entropy at 298.15 K (vibrations below 60 cm^-1 counted as 60): 647.6 J/(mol K)
Rotational constants (GHz): 0.400, 0.097, 0.087

**C=CO[C@@H](/C=C/[Si](C)(C)C)c1cccs1, C12H18OSSi**

Frequencies (harmonic, cm-1): 19, 40, 49, 57, 74, 91, 125, 139, 154, 171, 174, 176, 187, 199, 212, 238, 252, 280, 306, 354, 418, 486, 542, 590, 618, 636, 662, 677, 679, 702, 704, 708, 713, 743, 756, 772, 796, 830, 836, 848, 864, 867, 877, 897, 914, 963, 988, 1013, 1017, 1053, 1067, 1100, 1206, 1225, 1236, 1258, 1287, 1288, 1295, 1324, 1325, 1346, 1361, 1405, 1446, 1458, 1460, 1462, 1470, 1471, 1479, 1481, 1579, 1664, 1679, 2998, 3026, 3026, 3027, 3102, 3108, 3109, 3110, 3112, 3113, 3114, 3143, 3181, 3202, 3207, 3224, 3253, 3276
Zero-point energy: 7.263 eV
Entropy at 298.15 K (vibrations below 60 cm^-1 counted as 60): 584.6 J/(mol K)
Rotational constants (GHz): 0.701, 0.275, 0.231

**C=CO[C@@H](/C=C\[Si](C)(C)C)c1cccs1, C12H18OSSi**

Frequencies (harmonic, cm-1): 26, 29, 40, 61, 77, 97, 128, 145, 148, 159, 170, 176, 197, 211, 220, 240, 254, 271, 358, 384, 446, 502, 520, 584, 592, 616, 631, 678, 695, 701, 705, 708, 709, 722, 761, 778, 782, 838, 846, 852, 864, 866, 872, 881, 919, 965, 989, 1005, 1013, 1057, 1080, 1096, 1149, 1224, 1243, 1260, 1289, 1292, 1299, 1323, 1354, 1363, 1394, 1398, 1447, 1457, 1458, 1460, 1469, 1471, 1476, 1477, 1577, 1656, 1677, 3024, 3025, 3026, 3046, 3105, 3106, 3106, 3110, 3111, 3112, 3113, 3143, 3177, 3206, 3214, 3228, 3256, 3271
Zero-point energy: 7.269 eV
Entropy at 298.15 K (vibrations below 60 cm^-1 counted as 60): 580.3 J/(mol K)
Rotational constants (GHz): 0.734, 0.314, 0.268

**C=CO[C@@H](/C=C/CC(C)=O)[N+](=O)[O-], C8H11NO4**

Frequencies (harmonic, cm-1): 26, 35, 53, 65, 83, 104, 115, 135, 164, 216, 253, 296, 331, 358, 400, 464, 473, 535, 598, 619, 706, 728, 744, 800, 853, 866, 870, 907, 961, 976, 988, 990, 1043, 1076, 1132, 1168, 1190, 1223, 1241, 1283, 1307, 1328, 1354, 1362, 1387, 1399, 1416, 1452, 1456, 1474, 1486, 1630, 1684, 1734, 1780, 3019, 3044, 3082, 3106, 3115, 3166, 3175, 3178, 3180, 3230, 3272
Zero-point energy: 5.076 eV
Entropy at 298.15 K (vibrations below 60 cm^-1 counted as 60): 506.6 J/(mol K)
Rotational constants (GHz): 1.625, 0.326, 0.302

**C=CO[C@@H](/C=C\CC(C)=O)[N+](=O)[O-], C8H11NO4**

Frequencies (harmonic, cm-1): 29, 42, 49, 64, 94, 111, 132, 140, 157, 234, 244, 323, 360, 379, 437, 500, 520, 568, 602, 620, 689, 709, 728, 800, 831, 864, 894, 904, 958, 976, 984, 996, 1033, 1053, 1109, 1140, 1193, 1237, 1255, 1267, 1306, 1320, 1360, 1372, 1386, 1397, 1442, 1455, 1471, 1486, 1504, 1628, 1687, 1707, 1772, 3042, 3072, 3111, 3119, 3137, 3166, 3171, 3178, 3197, 3232, 3272
Zero-point energy: 5.097 eV
Entropy at 298.15 K (vibrations below 60 cm^-1 counted as 60): 498.3 J/(mol K)
Rotational constants (GHz): 1.249, 0.520, 0.453